Calculated geometry and vibrations (isolated molecules, Å, at the energy minimum)

**OC[SiH2]B(O)O, CH7BO3Si**

13
OC[SiH2]B(O)O CH7BO3Si
O 0.0331 1.8409 0.2874
Si 0.1187 -0.5003 -1.0579
H -1.3814 -2.7310 1.6368
B -0.6933 -1.2156 0.6570
H -0.9171 -0.2531 -2.0854
O -0.9840 -2.5385 0.7822
C 0.9307 1.1568 -0.6125
H 1.8927 0.9813 -0.1230
H -0.7153 0.5349 1.4746
O -0.9606 -0.3753 1.6910
H 1.1599 -1.3645 -1.6538
H 0.4030 2.6982 0.5032
H 1.1136 1.7662 -1.4997

Frequencies (harmonic, cm-1): 73, 113, 170, 230, 281, 326, 355, 419, 542, 576, 611, 652, 705, 776, 796, 884, 954, 1017, 1027, 1136, 1191, 1240, 1326, 1374, 1410, 1494, 2232, 2242, 3017, 3070, 3699, 3817, 3847
Zero-point energy: 59.5 kcal/mol
Entropy at 298.15 K (vibrations below 60 cm^-1 counted as 60): 365.5 J/(mol K)
Rotational constants (GHz): 4.304, 1.909, 1.382

**O=C(CCc1nnn(C(F)F)n1)[C@]1(/C=N/O)C[C@@H]2N[C@@H]2N1, C10H13F2N7O2**

34
O=C(CCc1nnn(C(F)F)n1)[C@]1(/C=N/O)C[C@@H]2N[C@@H]2N1 C10H13F2N7O2
O 2.3227 -0.2611 -0.8024
O -0.3774 -0.2138 -4.9821
H 1.1987 -2.4080 0.3371
H 1.4381 4.3614 -0.9533
H -0.2859 0.2461 0.7436
C -0.2773 -2.2825 1.8394
H 2.6907 1.9677 -1.5929
H 1.4423 -0.1172 -3.4584
C 1.6978 2.3129 -1.8711
H -2.8557 -3.6623 4.6592
N -1.4334 -2.8545 3.4323
C 0.1425 -0.5432 0.1272
H -1.2494 -0.1226 -5.3722
C 1.1635 0.0859 -0.7804
C 0.6688 1.1436 -1.7897
H 1.7266 2.7180 -2.8837
C 1.1108 3.3327 -0.9359
H 1.5433 -1.2477 1.6082
F -2.2796 -1.8508 5.2805
N -0.3529 -2.1359 3.1530
H -1.1853 1.8949 -2.1946
N -0.5042 0.4852 -3.7781
N 0.7100 2.7166 0.3535
N -2.0058 -3.4179 2.3751
H 0.6283 3.4318 1.0658
N -0.6140 1.7142 -1.3775
C 0.5716 0.4286 -3.1043
C -1.9712 -3.0383 4.7462
C 0.7531 -1.6490 0.9783
F -1.0591 -3.6171 5.5354
H -1.1024 3.6285 -0.5303
C -0.2913 2.9362 -0.6946
H -0.6791 -0.9188 -0.4877
N -1.2846 -3.0636 1.3544

Frequencies (harmonic, cm-1): 10, 17, 36, 48, 61, 72, 90, 101, 124, 156, 165, 177, 188, 239, 272, 291, 349, 364, 386, 400, 410, 414, 417, 487, 507, 538, 565, 613, 651, 687, 704, 726, 735, 770, 781, 813, 833, 848, 861, 880, 909, 930, 958, 985, 990, 1005, 1013, 1026, 1053, 1077, 1094, 1101, 1111, 1121, 1150, 1158, 1161, 1162, 1186, 1191, 1224, 1254, 1257, 1267, 1285, 1308, 1311, 1323, 1372, 1392, 1393, 1406, 1418, 1418, 1441, 1448, 1458, 1460, 1482, 1492, 1560, 1697, 1767, 3055, 3059, 3081, 3109, 3133, 3138, 3139, 3158, 3192, 3210, 3521, 3534, 3842
Zero-point energy: 161.2 kcal/mol
Entropy at 298.15 K (vibrations below 60 cm^-1 counted as 60): 601.0 J/(mol K)
Rotational constants (GHz): 0.579, 0.126, 0.115